Bonds broken and formed (computed, gas phase, 298.15 K, bond dissociation enthalpies in kcal/mol, ±0.5 kcal/mol)

CC(=O)C1CC(Cl)C1 + CCl (chloromethane) -> C (methane) + CC(=O)C1CC(Cl)(Cl)C1: ΔH -4.0 kcal/mol
  broken: H-C in CC(=O)C1CC(Cl)C1 97.5, C-Cl in CCl (chloromethane) 83.6
  formed: H-C in C (methane) 104.7, C-Cl in CC(=O)C1CC(Cl)(Cl)C1 80.4